# Computed conformers of CC(C)(C)NS(=O)(=O)C1CCCCC1 (isolated molecules, atoms numbered as in the SMILES, hydrogens last, machine-learned potential, ±0.1 kcal/mol)

conformer: shape | energy above the lowest (kcal/mol)
1: C1-C2-N5-S6 -56°; C2-N5-S6-O7 -16°; N5-S6-C9-C10 59°; S6 on C9 equatorial | 0.00
2: C1-C2-N5-S6 -57°; C2-N5-S6-O7 -10°; N5-S6-C9-C10 -62°; S6 on C9 equatorial | 0.86
3: C1-C2-N5-S6 68°; C2-N5-S6-O7 -12°; N5-S6-C9-C10 62°; S6 on C9 equatorial | 1.02
4: C1-C2-N5-S6 174°; C2-N5-S6-O7 15°; N5-S6-C9-C10 -59°; S6 on C9 axial | 1.77
5: C1-C2-N5-S6 68°; C2-N5-S6-O7 -12°; N5-S6-C9-C10 -170°; S6 on C9 axial | 2.72